Calculated conformers (gas phase, atoms numbered as in the SMILES, hydrogens last, ±0.004 eV)

CO[C@@H]1c2[nH]ncc2S[C@H]2[C@@H]1CC[C@H]2C(=O)N(C)c1cccs1

conformer: shape, ΔE (eV)
1: C1-O2-C3-C4 -170°; C13-C14-C15-O16 2°; C14-C15-N17-C18 -175°; C15-N17-C19-C20 70°, 0.000
2: C1-O2-C3-C4 -170°; C13-C14-C15-O16 135°; C14-C15-N17-C18 -178°; C15-N17-C19-C20 118°, 0.056
3: C1-O2-C3-C4 -171°; C13-C14-C15-O16 134°; C14-C15-N17-C18 -178°; C15-N17-C19-C20 119°, 0.056
4: C1-O2-C3-C4 -170°; C13-C14-C15-O16 5°; C14-C15-N17-C18 5°; C15-N17-C19-C20 173°, 0.084
5: C1-O2-C3-C4 -170°; C13-C14-C15-O16 2°; C14-C15-N17-C18 5°; C15-N17-C19-C20 -18°, 0.190

CO[C@@H]1c2c(C=O)ncnc2[C@@H]1C#CC(F)F

1: C1-O2-C3-C4 -176°; C4-C5-C6-O7 7°, 0.000
2: C1-O2-C3-C4 -88°; C4-C5-C6-O7 3°, 0.025
3: C1-O2-C3-C4 -81°; C4-C5-C6-O7 4°, 0.026
4: C1-O2-C3-C4 25°; C4-C5-C6-O7 -2°, 0.044
5: C1-O2-C3-C4 26°; C4-C5-C6-O7 -3°, 0.063

CO[C@@H]1c2cc(O)ccc2C[C@@H](SC)[C@@H]1Cc1nnns1

1: C1-O2-C3-C4 -82°; C5-C6-O7-H27 0°; C11-C12-S13-C14 -71°; C12-C15-C16-C17 -60°; C15-C16-C17-N18 -110°, 0.000
2: C1-O2-C3-C4 -72°; C5-C6-O7-H27 1°; C11-C12-S13-C14 56°; C12-C15-C16-C17 166°; C15-C16-C17-N18 83°, 0.027
3: C1-O2-C3-C4 -77°; C5-C6-O7-H27 0°; C11-C12-S13-C14 -142°; C12-C15-C16-C17 179°; C15-C16-C17-N18 102°, 0.036
4: C1-O2-C3-C4 -73°; C5-C6-O7-H27 179°; C11-C12-S13-C14 -74°; C12-C15-C16-C17 166°; C15-C16-C17-N18 90°, 0.044
5: C1-O2-C3-C4 -165°; C5-C6-O7-H27 0°; C11-C12-S13-C14 -173°; C12-C15-C16-C17 62°; C15-C16-C17-N18 45°, 0.049

CO[C@@H]1c2cc(O)ccc2C[C@@H](SC)[C@H]1Cc1nnns1

1: C1-O2-C3-C4 -70°; C5-C6-O7-H27 179°; C11-C12-S13-C14 -169°; C12-C15-C16-C17 -174°; C15-C16-C17-N18 63°, 0.000
2: C1-O2-C3-C4 -71°; C5-C6-O7-H27 179°; C11-C12-S13-C14 -171°; C12-C15-C16-C17 -173°; C15-C16-C17-N18 59°, 0.000
3: C1-O2-C3-C4 -70°; C5-C6-O7-H27 0°; C11-C12-S13-C14 -170°; C12-C15-C16-C17 -173°; C15-C16-C17-N18 58°, 0.004
4: C1-O2-C3-C4 65°; C5-C6-O7-H27 1°; C11-C12-S13-C14 -116°; C12-C15-C16-C17 -68°; C15-C16-C17-N18 94°, 0.042
5: C1-O2-C3-C4 -156°; C5-C6-O7-H27 -2°; C11-C12-S13-C14 -67°; C12-C15-C16-C17 -167°; C15-C16-C17-N18 21°, 0.062

CO[C@@H]1c2cc(O)ccc2C[C@H](SC)[C@@H]1Cc1nnns1

1: C1-O2-C3-C4 -65°; C5-C6-O7-H27 179°; C11-C12-S13-C14 78°; C12-C15-C16-C17 53°; C15-C16-C17-N18 77°, 0.000
2: C1-O2-C3-C4 -65°; C5-C6-O7-H27 180°; C11-C12-S13-C14 -54°; C12-C15-C16-C17 64°; C15-C16-C17-N18 23°, 0.066
3: C1-O2-C3-C4 -66°; C5-C6-O7-H27 179°; C11-C12-S13-C14 -54°; C12-C15-C16-C17 177°; C15-C16-C17-N18 -70°, 0.075
4: C1-O2-C3-C4 -121°; C5-C6-O7-H27 -1°; C11-C12-S13-C14 77°; C12-C15-C16-C17 52°; C15-C16-C17-N18 79°, 0.081
5: C1-O2-C3-C4 -73°; C5-C6-O7-H27 0°; C11-C12-S13-C14 -56°; C12-C15-C16-C17 167°; C15-C16-C17-N18 85°, 0.097

CO[C@@H]1c2ccc(C#N)cc2C[C@@H](C(=O)c2nn[nH]n2)[C@@H]1Br

1: C1-O2-C3-C4 -172°; C12-C13-C14-O15 10°; C13-C14-C16-N17 4°, 0.000
2: C1-O2-C3-C4 -72°; C12-C13-C14-O15 101°; C13-C14-C16-N17 -1°, 0.000
3: C1-O2-C3-C4 -76°; C12-C13-C14-O15 54°; C13-C14-C16-N17 11°, 0.002
4: C1-O2-C3-C4 -169°; C12-C13-C14-O15 117°; C13-C14-C16-N17 -9°, 0.011